Conformers (calculated, gas phase, atoms numbered as in the SMILES, hydrogens last, ±0.004 eV)

**CC(=O)NCC(=O)/C=C/C[N+](=O)[O-]**

| conformer | shape | relative energy (eV) |
| --- | --- | --- |
| 1 | C1-C2-N4-C5 180°; C2-N4-C5-C6 -177°; N4-C5-C6-O7 1°; C5-C6-C8-C9 1°; C8-C9-C10-N11 -124° | 0.000 |
| 2 | C1-C2-N4-C5 176°; C2-N4-C5-C6 -166°; N4-C5-C6-O7 -1°; C5-C6-C8-C9 0°; C8-C9-C10-N11 -124° | 0.012 |
| 3 | C1-C2-N4-C5 180°; C2-N4-C5-C6 -179°; N4-C5-C6-O7 0°; C5-C6-C8-C9 0°; C8-C9-C10-N11 0° | 0.030 |
| 4 | C1-C2-N4-C5 -177°; C2-N4-C5-C6 -98°; N4-C5-C6-O7 -127°; C5-C6-C8-C9 -168°; C8-C9-C10-N11 -118° | 0.057 |
| 5 | C1-C2-N4-C5 172°; C2-N4-C5-C6 -74°; N4-C5-C6-O7 -47°; C5-C6-C8-C9 -28°; C8-C9-C10-N11 -122° | 0.072 |

**CC(=O)NCC(=O)/C=C\C[N+](=O)[O-]**

| conformer | shape | relative energy (eV) |
| --- | --- | --- |
| 1 | C1-C2-N4-C5 -178°; C2-N4-C5-C6 176°; N4-C5-C6-O7 0°; C5-C6-C8-C9 -179°; C8-C9-C10-N11 178° | 0.000 |
| 2 | C1-C2-N4-C5 -178°; C2-N4-C5-C6 175°; N4-C5-C6-O7 1°; C5-C6-C8-C9 175°; C8-C9-C10-N11 -173° | 0.000 |
| 3 | C1-C2-N4-C5 -178°; C2-N4-C5-C6 -98°; N4-C5-C6-O7 -126°; C5-C6-C8-C9 -170°; C8-C9-C10-N11 166° | 0.072 |
| 4 | C1-C2-N4-C5 170°; C2-N4-C5-C6 -68°; N4-C5-C6-O7 -24°; C5-C6-C8-C9 -62°; C8-C9-C10-N11 117° | 0.088 |

**CC(=O)NC/C=C\C(=O)CBr**

| conformer | shape | relative energy (eV) |
| --- | --- | --- |
| 1 | C1-C2-N4-C5 174°; C2-N4-C5-C6 -73°; N4-C5-C6-C7 -73°; C6-C7-C8-O9 13°; C7-C8-C10-Br11 -70°; hydrogen bond N4-H···O9 2.28 Å | 0.000 |
| 2 | C1-C2-N4-C5 -176°; C2-N4-C5-C6 77°; N4-C5-C6-C7 77°; C6-C7-C8-O9 -16°; C7-C8-C10-Br11 -62°; hydrogen bond N4-H···O9 2.29 Å | 0.001 |
| 3 | C1-C2-N4-C5 176°; C2-N4-C5-C6 -74°; N4-C5-C6-C7 -71°; C6-C7-C8-O9 10°; C7-C8-C10-Br11 -70°; hydrogen bond N4-H···O9 2.26 Å | 0.002 |
| 4 | C1-C2-N4-C5 172°; C2-N4-C5-C6 -69°; N4-C5-C6-C7 -70°; C6-C7-C8-O9 7°; C7-C8-C10-Br11 -69°; hydrogen bond N4-H···O9 2.28 Å | 0.003 |
| 5 | C1-C2-N4-C5 -179°; C2-N4-C5-C6 -76°; N4-C5-C6-C7 -145°; C6-C7-C8-O9 -11°; C7-C8-C10-Br11 68° | 0.069 |